Electron affinities of radicals, computed (isolated molecules, 298.15 K, from a machine-learned potential, ±0.5 kcal/mol)

{"radical": "[O]c1cccnc1O", "anion": "[O-]c1cccnc1O", "electron_affinity_kcal_per_mol": 60.6}
{"radical": "[O]c1ncccc1O", "anion": "[O-]c1ncccc1O", "electron_affinity_kcal_per_mol": 62.9}